Electron affinities of radicals (computed, gas phase, 298.15 K, ±2 kJ/mol)

radical: anion, electron affinity (kJ/mol)
- C=Cc1cccc(C(=O)[CH]C2CC2)c1: C=Cc1cccc(C(=O)[CH-]C2CC2)c1, 187